## Conformers (computed, gas phase, atoms numbered as in the SMILES, hydrogens last, ±0.1 kcal/mol)

### CC(=O)CC#CCB(O)O

conformer,shape,relative energy (kcal/mol)
1,C1-C2-C4-C5 40°; C6-C7-B8-O9 179°; C7-B8-O9-H18 180°; C7-B8-O10-H19 0°,0.00
2,C1-C2-C4-C5 -36°; C6-C7-B8-O9 174°; C7-B8-O9-H18 -1°; C7-B8-O10-H19 -179°,2.60
3,C1-C2-C4-C5 2°; C6-C7-B8-O9 3°; C7-B8-O9-H18 0°; C7-B8-O10-H19 0°,2.96
4,C1-C2-C4-C5 -42°; C6-C7-B8-O9 5°; C7-B8-O9-H18 -180°; C7-B8-O10-H19 -180°,4.71

### C=CC(=C)O

conformer,shape,relative energy (kcal/mol)
1,C1-C2-C3-C4 -180°; C2-C3-O5-H11 -180°,0.00
2,C1-C2-C3-C4 -173°; C2-C3-O5-H11 15°,1.35
3,C1-C2-C3-C4 -30°; C2-C3-O5-H11 177°,2.77
4,C1-C2-C3-C4 -41°; C2-C3-O5-H11 -17°,4.03

### C=C[C@H]1N[C@H]2CC[C@H]([Si](C)(C)C)N[C@H]2[C@@H]1CO

conformer,shape,relative energy (kcal/mol)
1,C1-C2-C3-N4 118°; C7-C8-Si9-C10 68°; C14-C15-C16-O17 64°; C15-C16-O17-H43 180°; N4 on C5 equatorial; Si9 on C8 equatorial; C15 on C14 axial,0.00
2,C1-C2-C3-N4 -7°; C7-C8-Si9-C10 -58°; C14-C15-C16-O17 63°; C15-C16-O17-H43 -33°; hydrogen bond O17-H···N13 2.05 Å,0.08
3,C1-C2-C3-N4 128°; C7-C8-Si9-C10 -50°; C14-C15-C16-O17 -55°; C15-C16-O17-H43 -179°; N4 on C5 axial; Si9 on C8 axial; C15 on C14 equatorial,1.01
4,C1-C2-C3-N4 120°; C7-C8-Si9-C10 -53°; C14-C15-C16-O17 -54°; C15-C16-O17-H43 -173°; N4 on C5 equatorial; Si9 on C8 equatorial; C15 on C14 axial,1.51
5,C1-C2-C3-N4 -5°; C7-C8-Si9-C10 -168°; C14-C15-C16-O17 62°; C15-C16-O17-H43 54°; N4 on C5 axial; Si9 on C8 axial; C15 on C14 equatorial,1.72

### C=C[C@H]1N[C@H]2CC[C@H]([Si](C)(C)C)N[C@@H]2[C@H]1CO

conformer,shape,relative energy (kcal/mol)
1,C1-C2-C3-N4 -5°; C7-C8-Si9-C10 -67°; C14-C15-C16-O17 -63°; C15-C16-O17-H43 44°; N4 on C5 equatorial; Si9 on C8 equatorial; C15 on C14 equatorial; hydrogen bond O17-H···N13 2.07 Å,0.00
2,C1-C2-C3-N4 128°; C7-C8-Si9-C10 64°; C14-C15-C16-O17 -60°; C15-C16-O17-H43 -180°; N4 on C5 equatorial; Si9 on C8 equatorial; C15 on C14 equatorial,1.25
3,C1-C2-C3-N4 -8°; C7-C8-Si9-C10 68°; C14-C15-C16-O17 49°; C15-C16-O17-H43 59°; N4 on C5 equatorial; Si9 on C8 equatorial; C15 on C14 equatorial,1.49
4,C1-C2-C3-N4 119°; C7-C8-Si9-C10 67°; C14-C15-C16-O17 -63°; C15-C16-O17-H43 -177°; N4 on C5 equatorial; Si9 on C8 equatorial; C15 on C14 equatorial,2.27

### C=C[C@H]1N[C@H]2CC[C@@H]([Si](C)(C)C)N[C@H]2[C@H]1CO

conformer,shape,relative energy (kcal/mol)
1,C1-C2-C3-N4 121°; C7-C8-Si9-C10 55°; C14-C15-C16-O17 -54°; C15-C16-O17-H43 -60°; N4 on C5 axial; Si9 on C8 equatorial; C15 on C14 equatorial,0.00
2,C1-C2-C3-N4 5°; C7-C8-Si9-C10 57°; C14-C15-C16-O17 -52°; C15-C16-O17-H43 -62°; N4 on C5 axial; Si9 on C8 equatorial; C15 on C14 equatorial; hydrogen bond N13-H···O17 2.27 Å,0.90
3,C1-C2-C3-N4 130°; C7-C8-Si9-C10 -69°; C14-C15-C16-O17 57°; C15-C16-O17-H43 -62°; hydrogen bond O17-H···N13 2.01 Å,1.16
4,C1-C2-C3-N4 122°; C7-C8-Si9-C10 56°; C14-C15-C16-O17 -169°; C15-C16-O17-H43 -164°; N4 on C5 axial; Si9 on C8 equatorial; C15 on C14 equatorial,1.72
5,C1-C2-C3-N4 5°; C7-C8-Si9-C10 174°; C14-C15-C16-O17 51°; C15-C16-O17-H43 -63°; hydrogen bond O17-H···N13 1.99 Å,1.73

### C=CCC(=O)C[C@H](O)CC(C)=O

conformer,shape,relative energy (kcal/mol)
1,C1-C2-C3-C4 112°; C2-C3-C4-O5 104°; C3-C4-C6-C7 -99°; C4-C6-C7-O8 58°; C6-C7-O8-H21 176°; hydrogen bond O8-H···O12 2.03 Å,0.00
2,C1-C2-C3-C4 -127°; C2-C3-C4-O5 -1°; C3-C4-C6-C7 -171°; C4-C6-C7-O8 -62°; C6-C7-O8-H21 62°; hydrogen bond O8-H···O5 2.06 Å,0.30
3,C1-C2-C3-C4 -127°; C2-C3-C4-O5 -4°; C3-C4-C6-C7 -173°; C4-C6-C7-O8 -62°; C6-C7-O8-H21 63°; hydrogen bond O8-H···O5 2.07 Å,0.31
4,C1-C2-C3-C4 -113°; C2-C3-C4-O5 -89°; C3-C4-C6-C7 -168°; C4-C6-C7-O8 -62°; C6-C7-O8-H21 60°; hydrogen bond O8-H···O5 2.06 Å,1.13
5,C1-C2-C3-C4 -111°; C2-C3-C4-O5 109°; C3-C4-C6-C7 -92°; C4-C6-C7-O8 75°; C6-C7-O8-H21 -90°; hydrogen bond O8-H···O12 1.87 Å,1.45